# Conformers (calculated, isolated molecules, atoms numbered as in the SMILES, hydrogens last, ±0.4 kJ/mol)

## C[Si](C)(C)C(O)(O)CF

conformer,shape,energy above the lowest (kJ/mol)
1,C1-Si2-C5-O6 -54°; Si2-C5-O6-H19 65°; Si2-C5-O7-H20 171°; Si2-C5-C8-F9 -168°,0.0
2,C1-Si2-C5-O6 59°; Si2-C5-O6-H19 -85°; Si2-C5-O7-H20 -163°; Si2-C5-C8-F9 67°,7.3
3,C1-Si2-C5-O6 -75°; Si2-C5-O6-H19 -60°; Si2-C5-O7-H20 -67°; Si2-C5-C8-F9 59°,8.9
4,C1-Si2-C5-O6 -62°; Si2-C5-O6-H19 53°; Si2-C5-O7-H20 -54°; Si2-C5-C8-F9 180°,26.8

## C[Si](C)(C)C(O)(O)Cc1ccncc1

conformer,shape,energy above the lowest (kJ/mol)
1,C1-Si2-C5-O6 173°; Si2-C5-O6-H24 -63°; Si2-C5-O7-H25 -176°; Si2-C5-C8-C9 173°; C5-C8-C9-C10 84°,0.0
2,C1-Si2-C5-O6 -67°; Si2-C5-O6-H24 180°; Si2-C5-O7-H25 55°; Si2-C5-C8-C9 55°; C5-C8-C9-C10 -113°,3.4
3,C1-Si2-C5-O6 -64°; Si2-C5-O6-H24 -59°; Si2-C5-O7-H25 38°; Si2-C5-C8-C9 54°; C5-C8-C9-C10 -111°,13.5

## C[Si](C)(C)CC(O)(O)C#N

conformer,shape,energy above the lowest (kJ/mol)
1,C1-Si2-C5-C6 79°; Si2-C5-C6-O7 -51°; C5-C6-O7-H22 -179°; C5-C6-O8-H23 -52°,0.0
2,C1-Si2-C5-C6 -159°; Si2-C5-C6-O7 67°; C5-C6-O7-H22 177°; C5-C6-O8-H23 -48°,1.9
3,C1-Si2-C5-C6 48°; Si2-C5-C6-O7 47°; C5-C6-O7-H22 53°; C5-C6-O8-H23 179°,2.2
4,C1-Si2-C5-C6 -162°; Si2-C5-C6-O7 -169°; C5-C6-O7-H22 -161°; C5-C6-O8-H23 -180°,6.3
5,C1-Si2-C5-C6 180°; Si2-C5-C6-O7 -61°; C5-C6-O7-H22 -166°; C5-C6-O8-H23 167°,6.4